# Electron affinities of radicals, computed (isolated molecules, 298.15 K, ±0.5 kcal/mol)

radical	anion	electron affinity (kcal/mol)
Cc1cnc([NH])nc1	Cc1cnc([NH-])nc1	52.5
CNCOC1([NH])CN1	CNCOC1([NH-])CN1	36.8
CNCOC1(N)C[N]1	CNCOC1(N)C[N-]1	38.5
CON1C[C](C(C)=O)CC1=O	CON1C[C-](C(C)=O)CC1=O	47.9
[CH2]C(=O)C1CC(=O)N(OC)C1	[CH2-]C(=O)C1CC(=O)N(OC)C1	55.8
[C]#Cc1cc(C=O)cc(C(C)(C)C)c1	[C-]#Cc1cc(C=O)cc(C(C)(C)C)c1	80.2
CC(C)CC=CC[O]	CC(C)CC=CC[O-]	45.4